Calculated conformers (gas phase, atoms numbered as in the SMILES, hydrogens last, machine-learned potential, ±0.4 kJ/mol)

NCc1nc(C=O)co1:

conformer: shape | ΔE (kJ/mol)
- 1: H10-N1-C2-C3 58°; N1-C2-C3-N4 0°; N4-C5-C6-O7 -180° | 0.0
- 2: H10-N1-C2-C3 -44°; N1-C2-C3-N4 28°; N4-C5-C6-O7 179° | 5.7
- 3: H10-N1-C2-C3 -177°; N1-C2-C3-N4 125°; N4-C5-C6-O7 180° | 6.8
- 4: H10-N1-C2-C3 58°; N1-C2-C3-N4 0°; N4-C5-C6-O7 0° | 7.3
- 5: H10-N1-C2-C3 176°; N1-C2-C3-N4 -66°; N4-C5-C6-O7 0° | 15.0

15
NCc1nc(C=O)co1 conformer 1, 0.0 kJ/mol
N -2.5364 0.8803 -0.7833
C -1.8845 0.7075 0.4969
C -0.4810 0.1946 0.4161
N 0.2030 -0.1135 -0.6315
C 1.4359 -0.5301 -0.1299
C 2.5248 -0.9738 -1.0040
O 3.6006 -1.3454 -0.5915
C 1.4131 -0.4430 1.2215
O 0.1904 0.0204 1.5891
H -2.5436 0.0019 -1.2844
H -1.9991 1.5174 -1.3564
H -1.8733 1.6589 1.0295
H -2.4678 0.0209 1.1113
H 2.2923 -0.9453 -2.0798
H 2.1257 -0.6509 1.9964

15
NCc1nc(C=O)co1 conformer 2, 5.7 kJ/mol
N 0.6309 -2.2523 1.2929
C 1.1735 -1.6396 0.0901
C 0.3723 -0.4353 -0.2522
N -0.2913 0.3286 0.5447
C -0.8020 1.3282 -0.2811
C -1.6360 2.4171 0.2342
O -2.0743 3.3063 -0.4605
C -0.4000 1.0945 -1.5531
O 0.3540 -0.0355 -1.5516
H 0.4195 -1.5335 1.9727
H 1.3106 -2.8755 1.7042
H 2.2203 -1.3240 0.1792
H 1.1186 -2.3391 -0.7434
H -1.8386 2.3690 1.3151
H -0.5575 1.5910 -2.4910

15
NCc1nc(C=O)co1 conformer 3, 6.8 kJ/mol
N -2.5997 0.4697 0.7319
C -1.7271 -0.6978 0.6342
C -0.3899 -0.2900 0.1326
N 0.7716 -0.4808 0.6550
C 1.6586 0.0978 -0.2505
C 3.1068 0.1064 -0.0276
O 3.8963 0.5991 -0.8021
C 0.9555 0.6166 -1.2857
O -0.3601 0.3726 -1.0597
H -3.4905 0.1990 1.1244
H -2.7849 0.8436 -0.1894
H -2.1133 -1.4909 -0.0162
H -1.5762 -1.1191 1.6242
H 3.4310 -0.3727 0.9087
H 1.2219 1.1464 -2.1798

15
NCc1nc(C=O)co1 conformer 4, 7.3 kJ/mol
N -2.7847 -0.1657 -0.2989
C -1.6598 -0.6017 -1.0971
C -0.3213 -0.2799 -0.5106
N -0.0577 0.3279 0.5922
C 1.3346 0.3558 0.6463
C 2.1136 0.9535 1.7328
O 1.6361 1.4888 2.7044
C 1.8280 -0.2549 -0.4590
O 0.7816 -0.6710 -1.2168
H -2.7299 0.8336 -0.1514
H -2.7271 -0.5777 0.6231
H -1.7189 -0.1492 -2.0875
H -1.7177 -1.6799 -1.2501
H 3.2072 0.8794 1.5996
H 2.8161 -0.4592 -0.8270

CCCC(=N)c1ccc(C)cc1:

- 1: C1-C2-C3-C4 -180°; C2-C3-C4-N5 1°; C3-C4-C6-C7 180° | 0.0
- 2: C1-C2-C3-C4 -62°; C2-C3-C4-N5 107°; C3-C4-C6-C7 -14° | 0.7
- 3: C1-C2-C3-C4 -178°; C2-C3-C4-N5 -101°; C3-C4-C6-C7 -176° | 1.7
- 4: C1-C2-C3-C4 60°; C2-C3-C4-N5 -120°; C3-C4-C6-C7 -142° | 2.8
- 5: C1-C2-C3-C4 -66°; C2-C3-C4-N5 -72°; C3-C4-C6-C7 -13° | 6.4

CSC[C@H](CCS(C)(=O)=O)c1snnc1Cl:

- 1: C1-S2-C3-C4 98°; S2-C3-C4-C5 65°; C3-C4-C5-C6 176°; C4-C5-C6-S7 -66°; C5-C6-S7-C8 -170° | 0.0
- 2: C1-S2-C3-C4 97°; S2-C3-C4-C5 58°; C3-C4-C5-C6 53°; C4-C5-C6-S7 61°; C5-C6-S7-C8 167° | 0.7
- 3: C1-S2-C3-C4 64°; S2-C3-C4-C5 180°; C3-C4-C5-C6 -179°; C4-C5-C6-S7 -68°; C5-C6-S7-C8 -66° | 4.9
- 4: C1-S2-C3-C4 70°; S2-C3-C4-C5 -179°; C3-C4-C5-C6 176°; C4-C5-C6-S7 173°; C5-C6-S7-C8 69° | 6.8
- 5: C1-S2-C3-C4 -176°; S2-C3-C4-C5 -66°; C3-C4-C5-C6 178°; C4-C5-C6-S7 175°; C5-C6-S7-C8 -179° | 7.9

CN[C@H]1c2cccc(NC[Si](C)(C)C)c2[C@]2(CN)OCCC[C@H]12:

- 1: C1-N2-C3-C4 172°; C7-C8-N9-C10 -16°; C8-N9-C10-Si11 -175°; N9-C10-Si11-C12 171°; C15-C16-C17-N18 54°; hydrogen bond N2-H···N18 2.26 Å; hydrogen bond N9-H···O19 2.07 Å | 0.0
- 2: C1-N2-C3-C4 172°; C7-C8-N9-C10 -29°; C8-N9-C10-Si11 -78°; N9-C10-Si11-C12 -179°; C15-C16-C17-N18 55°; hydrogen bond N2-H···N18 2.23 Å; hydrogen bond N9-H···O19 2.06 Å | 5.3
- 3: C1-N2-C3-C4 63°; C7-C8-N9-C10 -28°; C8-N9-C10-Si11 -78°; N9-C10-Si11-C12 58°; C15-C16-C17-N18 51°; hydrogen bond N2-H···N18 2.16 Å; hydrogen bond N9-H···O19 2.07 Å | 5.8
- 4: C1-N2-C3-C4 179°; C7-C8-N9-C10 -17°; C8-N9-C10-Si11 -174°; N9-C10-Si11-C12 53°; C15-C16-C17-N18 -67°; hydrogen bond N9-H···O19 2.06 Å | 9.1
- 5: C1-N2-C3-C4 -178°; C7-C8-N9-C10 -8°; C8-N9-C10-Si11 177°; N9-C10-Si11-C12 55°; C15-C16-C17-N18 38°; C15 on C16 equatorial; C17 on C16 axial; C3 on C23 axial | 11.8

CN[C@H]1c2cccc(NC[Si](C)(C)C)c2[C@@]2(CN)OCCC[C@H]12:

- 1: C1-N2-C3-C4 -49°; C7-C8-N9-C10 15°; C8-N9-C10-Si11 176°; N9-C10-Si11-C12 62°; C15-C16-C17-N18 -52°; C15 on C16 equatorial; C17 on C16 axial; C3 on C23 equatorial; hydrogen bond N9-H···O19 2.12 Å | 0.0
- 2: C1-N2-C3-C4 -49°; C7-C8-N9-C10 16°; C8-N9-C10-Si11 172°; N9-C10-Si11-C12 -116°; C15-C16-C17-N18 -52°; C15 on C16 equatorial; C17 on C16 axial; C3 on C23 equatorial; hydrogen bond N9-H···O19 2.13 Å | 7.1
- 3: C1-N2-C3-C4 175°; C7-C8-N9-C10 19°; C8-N9-C10-Si11 172°; N9-C10-Si11-C12 -174°; C15-C16-C17-N18 68°; hydrogen bond N9-H···O19 2.09 Å | 7.3
- 4: C1-N2-C3-C4 95°; C7-C8-N9-C10 16°; C8-N9-C10-Si11 178°; N9-C10-Si11-C12 -53°; C15-C16-C17-N18 -52°; C15 on C16 equatorial; C17 on C16 axial; C3 on C23 equatorial; hydrogen bond N9-H···O19 2.11 Å | 7.7
- 5: C1-N2-C3-C4 89°; C7-C8-N9-C10 14°; C8-N9-C10-Si11 175°; N9-C10-Si11-C12 61°; C15-C16-C17-N18 -54°; hydrogen bond N9-H···O19 2.09 Å | 9.7

C=CCNC(=O)OCC=C:

- 1: C1-C2-C3-N4 5°; C2-C3-N4-C5 -92°; C3-N4-C5-O6 -13°; N4-C5-O7-C8 177°; C5-O7-C8-C9 177° | 0.0
- 2: C1-C2-C3-N4 -120°; C2-C3-N4-C5 -92°; C3-N4-C5-O6 -11°; N4-C5-O7-C8 177°; C5-O7-C8-C9 -178° | 0.1
- 3: C1-C2-C3-N4 -121°; C2-C3-N4-C5 -116°; C3-N4-C5-O6 -4°; N4-C5-O7-C8 179°; C5-O7-C8-C9 -175° | 0.1
- 4: C1-C2-C3-N4 -122°; C2-C3-N4-C5 -131°; C3-N4-C5-O6 3°; N4-C5-O7-C8 180°; C5-O7-C8-C9 171° | 0.3
- 5: C1-C2-C3-N4 120°; C2-C3-N4-C5 140°; C3-N4-C5-O6 -6°; N4-C5-O7-C8 179°; C5-O7-C8-C9 178° | 0.5